Vibrations of C=C[C@@H](OC/C=C\C(=O)OC)c1ccc(C)cc1, C15H18O3, calculated (isolated molecules, harmonic)

Frequencies (harmonic, cm-1): 14, 23, 26, 32, 49, 65, 66, 99, 135, 150, 155, 178, 192, 212, 250, 273, 332, 342, 372, 376, 393, 412, 429, 463, 536, 569, 620, 648, 649, 680, 737, 762, 789, 828, 832, 854, 860, 911, 940, 958, 967, 980, 987, 1008, 1010, 1033, 1039, 1048, 1050, 1065, 1072, 1125, 1141, 1180, 1186, 1198, 1216, 1221, 1232, 1243, 1255, 1262, 1290, 1312, 1323, 1333, 1362, 1387, 1418, 1442, 1448, 1465, 1482, 1488, 1496, 1497, 1502, 1508, 1552, 1626, 1664, 1696, 1698, 1770, 2991, 3009, 3039, 3048, 3065, 3105, 3127, 3145, 3146, 3164, 3165, 3169, 3176, 3180, 3182, 3188, 3213, 3239
Zero-point energy: 187.0 kcal/mol
Entropy at 298.15 K (vibrations below 60 cm^-1 counted as 60): 598.9 J/(mol K)
Rotational constants (GHz): 0.513, 0.210, 0.165